Calculated vibrations of CC(C)C[P@@](C)CC(C)(C)c1ncon1, C11H21N2OP (gas phase, harmonic):

Harmonic vibrations (cm^-1): 18, 24, 51, 72, 90, 107, 148, 174, 197, 209, 223, 228, 237, 241, 255, 282, 296, 320, 335, 345, 349, 413, 433, 476, 491, 588, 625, 692, 731, 749, 781, 799, 830, 846, 886, 904, 910, 913, 920, 933, 963, 974, 976, 978, 982, 992, 1036, 1078, 1119, 1137, 1150, 1179, 1202, 1234, 1244, 1250, 1257, 1287, 1312, 1323, 1365, 1371, 1384, 1404, 1404, 1421, 1425, 1450, 1456, 1473, 1478, 1490, 1492, 1494, 1498, 1503, 1506, 1509, 1516, 1537, 1598, 3006, 3012, 3019, 3022, 3023, 3028, 3034, 3043, 3066, 3069, 3095, 3102, 3107, 3110, 3111, 3116, 3119, 3127, 3129, 3139, 3272
Zero-point energy: 8.451 eV
Entropy at 298.15 K (vibrations below 60 cm^-1 counted as 60): 558.6 J/(mol K)
Rotational constants (GHz): 0.668, 0.426, 0.317